Isomers of C17H30N2O2S2 (computed, gas phase, 298.15 K, machine-learned potential, ±0.014 eV)

isomer	ΔH relative to the lowest isomer listed (eV)
CO[C@@H]1CSC[C@@H]1COC[C@]12CSCC[C@H]1N[C@@H]1NCCC[C@@H]12	0.000
CO[C@@H]1CSC[C@@H]1COC[C@@]12CSCC[C@@H]1N[C@H]1NCCC[C@H]12	0.006
CO[C@@H]1CSC[C@@H]1COC[C@@]12CSCC[C@H]1N[C@@H]1NCCC[C@@H]12	0.122
CO[C@@H]1CSC[C@@H]1COC[C@@]12CSCC[C@H]1N[C@H]1NCCC[C@H]12	0.174